# Electron affinities of radicals, calculated (gas phase, 298.15 K, ±0.4 kcal/mol)

| radical | anion | electron affinity (kcal/mol) |
| --- | --- | --- |
| [CH2]S(=O)C=CN | [CH2-]S(=O)C=CN | 36.7 |
| CS(=O)C=C[NH] | CS(=O)C=C[NH-] | 50.2 |
| CS(=O)C=C[S] | CS(=O)C=C[S-] | 66.5 |
| CSC=CB([O])O | CSC=CB([O-])O | 73.5 |
| CSC=C[CH]C(C)=O | CSC=C[CH-]C(C)=O | 44.4 |
| [CH2]C(=O)CC=CSC | [CH2-]C(=O)CC=CSC | 45.7 |
| CSC=CCC[O] | CSC=CCC[O-] | 46.9 |
| CSC=CC[O] | CSC=CC[O-] | 49.6 |
| CSC=C[NH] | CSC=C[NH-] | 34.4 |
| C[Si](C)(C)C=CC[O] | C[Si](C)(C)C=CC[O-] | 48.2 |
| C[Si](C)(C)C=C[NH] | C[Si](C)(C)C=C[NH-] | 39.2 |